Reaction enthalpies from bond strengths, computed (isolated molecules, 298.15 K, bond dissociation enthalpies in kcal/mol, from a machine-learned potential, ±0.6 kcal/mol):

CC(=O)C=C(O)c1ccc([N+](=O)[O-])cc1 + ClCl → CC(=O)C=C(O)c1ccc([N+](=O)[O-])c(Cl)c1 + Cl: ΔH -21.9 kcal/mol
  broken: C-H in CC(=O)C=C(O)c1ccc([N+](=O)[O-])cc1 115.7, Cl-Cl in ClCl 57.8
  formed: C-Cl in CC(=O)C=C(O)c1ccc([N+](=O)[O-])c(Cl)c1 92.4, H-Cl in Cl 103.0

CC(=O)CC(=O)C=CO + O → O=C(C=CO)CO + CC=O: ΔH 16.5 kcal/mol
  broken: C-C in CC(=O)CC(=O)C=CO 76.4, O-H in O 118.6
  formed: C-O in O=C(C=CO)CO 89.4, C-H in CC=O 89.1